Calculated reaction enthalpies from bond strengths (isolated molecules, 298.15 K, bond dissociation enthalpies in kJ/mol, from a machine-learned potential, ±2 kJ/mol)

C[Si](C)(C)C=[O+][O-] + ClCl (chlorine) → Cl (hydrogen chloride) + C[Si](C)(C=[O+][O-])CCl: ΔH -90.5 kJ/mol
  broken: H-C in C[Si](C)(C)C=[O+][O-] 422.0, Cl-Cl in ClCl (chlorine) 242.0
  formed: H-Cl in Cl (hydrogen chloride) 431.1, C-Cl in C[Si](C)(C=[O+][O-])CCl 323.4